Distorted molecules, computed positions (Å), relaxed positions (Å), forces (eV/Å, ±0.009) and work on the way back, half of force times distance (eV). Atoms in the order of the SMILES, hydrogens last

C=C(/C=C/[Si](C)(C)C)C(=O)OC

atom x y z x0 y0 z0 Fx Fy Fz work
C1 -2.364 -1.452 -1.673 -2.359 -1.451 -1.677 3.444 2.636 2.191 0.006
C2 -1.064 -1.139 -1.214 -1.112 -1.199 -1.244 -3.496 -4.888 -2.873 0.274
C3 -0.872 -0.125 -0.275 -0.869 -0.085 -0.320 0.235 1.333 0.360 0.019
C4 0.306 0.246 0.229 0.291 0.305 0.236 0.283 2.391 1.388 0.073
Si5 0.419 1.775 1.396 0.427 1.734 1.423 1.463 -1.415 0.416 0.040
C6 -1.247 2.519 1.711 -1.264 2.470 1.726 -1.969 -1.529 1.942 0.069
C7 1.629 3.071 0.719 1.564 3.026 0.697 -3.619 1.264 0.864 0.080
C8 1.192 1.072 3.056 1.146 1.115 3.034 -3.612 1.172 -0.748 0.117
C9 0.036 -2.112 -1.703 0.017 -2.044 -1.734 -4.186 0.290 -0.122 0.052
O10 1.144 -1.777 -1.665 1.185 -1.745 -1.690 4.204 0.364 -0.025 0.092
O11 -0.377 -3.310 -2.290 -0.411 -3.206 -2.259 -3.291 4.326 2.523 0.320
C12 0.600 -4.031 -2.789 0.633 -4.034 -2.780 5.297 -0.906 -0.072 0.088
H13 -2.608 -2.198 -2.322 -2.570 -2.264 -2.352 -0.222 -2.001 -1.586 0.086
H14 -3.133 -0.778 -1.401 -3.180 -0.827 -1.351 -0.797 0.511 0.346 0.015
H15 -1.788 0.447 -0.043 -1.780 0.454 -0.072 0.506 -0.341 0.059 0.000
H16 1.258 -0.179 -0.033 1.184 -0.246 -0.036 -0.105 -0.532 -0.246 0.022
H17 -1.994 1.676 2.162 -1.948 1.738 2.159 1.730 1.804 -1.057 0.097
H18 -1.237 3.302 2.497 -1.189 3.305 2.424 0.188 -0.387 -0.432 0.020
H19 -1.759 2.935 0.858 -1.710 2.848 0.805 -0.021 0.086 -0.403 0.006
H20 2.521 2.741 0.414 2.544 2.600 0.474 3.652 -1.642 -0.410 0.145
H21 1.268 3.461 -0.228 1.158 3.429 -0.232 -0.647 0.418 -0.017 0.029
H22 1.735 3.907 1.433 1.710 3.855 1.391 0.027 -0.351 -0.359 0.016
H23 0.523 0.285 3.457 0.511 0.348 3.478 0.350 0.479 -0.104 0.012
H24 1.207 1.922 3.729 1.248 1.929 3.754 0.150 -0.017 0.424 0.008
H25 2.131 0.683 2.933 2.135 0.682 2.879 2.391 -0.877 -0.394 0.016
H26 1.194 -3.529 -3.591 1.176 -3.513 -3.564 -0.517 -0.296 0.504 0.009
H27 0.142 -4.880 -3.132 0.136 -4.913 -3.175 -0.744 -2.228 -1.179 0.064
H28 1.345 -4.338 -1.981 1.327 -4.307 -1.989 -0.696 0.335 -0.989 0.015

Sum of the work: 1.791 eV. Energy above the relaxed shape: 1.780 eV

CC(=S)C(F)(F)F

atom x y z x0 y0 z0 Fx Fy Fz work
C1 -1.127 0.114 0.507 -1.103 0.171 0.666 -2.291 2.856 9.684 0.824
C2 -0.408 -0.034 -0.622 -0.309 -0.101 -0.571 5.059 -0.222 -3.406 0.171
S3 -0.933 -0.245 -2.136 -0.918 -0.364 -2.037 0.406 0.103 0.556 0.024
C4 1.338 0.030 -0.234 1.196 -0.109 -0.332 -2.183 -4.431 -3.195 0.620
F5 2.015 -0.351 -1.532 1.913 -0.359 -1.412 -1.350 1.362 4.228 0.317
F6 1.521 -1.114 0.677 1.504 -1.034 0.589 0.230 3.446 -2.132 0.230
F7 1.773 1.160 0.222 1.583 1.079 0.153 0.302 -0.911 0.003 0.008
H8 -0.777 1.287 1.225 -0.808 1.129 1.093 -0.452 -3.176 -2.173 0.401
H9 -2.191 0.321 0.554 -2.162 0.182 0.434 -0.110 -0.332 -1.127 0.089
H10 -1.003 -0.630 1.449 -0.896 -0.593 1.416 0.388 1.306 -2.440 0.085

Sum of the work: 2.769 eV. Energy above the relaxed shape: 3.272 eV

C=CCOC(=O)COO

atom x y z x0 y0 z0 Fx Fy Fz work
C1 1.436 -0.754 3.103 1.651 -0.800 2.980 6.375 1.293 -0.145 0.664
C2 0.473 -0.719 2.216 0.533 -0.780 2.259 -5.442 -1.919 1.214 -0.079
C3 0.015 0.351 1.218 0.248 0.269 1.244 26.777 -14.946 -4.680 3.671
O4 0.136 -0.301 -0.017 0.016 -0.397 -0.018 -0.952 -4.253 4.723 0.259
C5 -0.384 0.426 -0.891 -0.313 0.410 -1.027 -0.338 -17.219 -5.870 0.525
O6 -0.276 1.472 -0.872 -0.408 1.609 -0.940 -0.319 22.014 -0.180 1.535
C7 -0.617 -0.434 -2.109 -0.563 -0.383 -2.293 8.409 3.629 -4.726 0.754
O8 -0.575 0.694 -3.423 -0.775 0.455 -3.395 -2.695 -2.391 3.522 0.605
O9 -2.076 1.089 -3.191 -2.032 1.132 -3.162 2.146 2.645 1.461 0.125
H10 1.817 -1.573 3.812 1.820 -1.553 3.736 -1.466 1.287 -1.145 0.054
H11 2.564 0.047 2.845 2.424 -0.058 2.835 -3.684 -2.044 0.873 0.361
H12 -0.440 -1.518 2.477 -0.233 -1.531 2.410 2.344 1.717 -0.883 0.261
H13 1.205 0.977 1.286 1.081 0.960 1.134 -3.664 -0.703 -0.177 0.247
H14 -0.556 0.834 1.488 -0.645 0.843 1.491 -18.671 14.714 6.998 0.908
H15 0.380 -1.087 -2.532 0.323 -0.969 -2.532 -2.766 1.704 1.922 0.179
H16 -1.434 -0.917 -2.220 -1.404 -1.058 -2.135 -5.445 -3.163 -0.749 0.109
H17 -1.880 1.882 -2.517 -1.724 1.851 -2.589 -0.605 -2.368 -2.158 0.067

Sum of the work: 10.247 eV. Energy above the relaxed shape: 10.146 eV

CC/C=C/OP(=O)(OC)OC

atom x y z x0 y0 z0 Fx Fy Fz work
C1 0.669 -0.256 4.235 0.740 -0.203 4.256 2.225 5.257 0.687 0.226
C2 1.266 0.546 3.018 1.286 0.537 3.038 0.568 -2.637 1.393 0.031
C3 1.119 -0.234 1.796 1.066 -0.228 1.771 -2.892 1.903 -3.111 0.121
C4 0.319 0.184 0.768 0.317 0.231 0.778 0.480 -0.442 0.035 -0.011
O5 0.062 -0.594 -0.442 0.103 -0.545 -0.355 0.226 1.429 2.174 0.134
P6 -0.542 0.148 -1.728 -0.462 0.119 -1.673 4.955 -3.982 -0.040 0.255
O7 -1.337 1.288 -1.467 -1.341 1.263 -1.462 -1.885 2.308 0.005 -0.025
O8 -1.133 -1.152 -2.418 -1.099 -1.102 -2.427 0.535 1.807 -0.434 0.056
C9 -2.452 -1.518 -2.037 -2.412 -1.525 -2.031 0.702 -1.316 0.621 0.021
O10 0.900 0.356 -2.529 0.843 0.382 -2.498 -2.830 -0.197 1.620 0.103
C11 0.751 1.104 -3.699 0.723 1.108 -3.731 1.176 0.349 -2.522 0.025
H12 -0.352 -0.275 4.113 -0.336 -0.343 4.169 -2.227 -0.606 -0.092 0.000
H13 1.159 -1.137 4.370 1.199 -1.188 4.349 0.929 -2.676 0.215 0.085
H14 0.915 0.405 5.149 0.941 0.350 5.172 -0.579 -1.148 -1.107 0.011
H15 2.299 0.750 3.159 2.356 0.710 3.172 1.198 -0.247 0.471 0.042
H16 0.889 1.496 2.989 0.817 1.518 2.955 -1.651 2.259 -0.412 0.091
H17 1.496 -1.184 1.707 1.520 -1.208 1.672 1.218 -2.112 0.047 0.039
H18 -0.192 1.155 0.811 -0.188 1.187 0.773 0.160 -0.506 -0.304 -0.002
H19 -3.093 -0.660 -1.931 -3.086 -0.672 -1.999 -0.409 0.098 -0.343 0.010
H20 -2.365 -2.047 -1.078 -2.365 -2.001 -1.053 -0.274 0.222 -0.107 0.004
H21 -2.683 -2.261 -2.788 -2.741 -2.241 -2.774 -0.898 0.199 -0.093 0.027
H22 1.815 1.245 -4.099 1.734 1.335 -4.051 -1.621 0.373 0.639 0.098
H23 0.152 2.035 -3.602 0.161 2.024 -3.573 0.804 -0.398 0.289 0.010
H24 0.246 0.514 -4.488 0.228 0.488 -4.476 0.092 0.063 0.369 0.001

Sum of the work: 1.352 eV. Energy above the relaxed shape: 1.371 eV

CP(C)(=O)Cc1ccc(Cl)cc1

atom x y z x0 y0 z0 Fx Fy Fz work
C1 -2.266 -2.284 1.243 -2.266 -2.284 1.243 0.009 0.001 0.008 0.000
P2 -1.637 -0.758 0.523 -1.637 -0.758 0.523 0.091 -0.110 0.043 0.000
C3 -1.166 0.275 1.918 -1.166 0.275 1.918 1.527 -1.110 1.453 0.000
O4 -2.572 -0.110 -0.419 -2.572 -0.110 -0.419 -0.017 0.041 0.007 0.000
C5 -0.063 -1.245 -0.248 -0.063 -1.245 -0.248 -0.003 -0.015 0.003 0.000
C6 0.742 -0.060 -0.702 0.742 -0.060 -0.702 -0.007 0.003 -0.027 0.000
C7 0.238 0.812 -1.670 0.238 0.812 -1.670 0.028 0.026 0.004 0.000
C8 0.972 1.919 -2.078 0.972 1.919 -2.078 -0.034 -0.029 -0.006 0.000
C9 2.218 2.156 -1.513 2.218 2.156 -1.513 0.033 0.019 -0.007 0.000
Cl10 3.141 3.529 -2.027 3.141 3.529 -2.027 -0.013 -0.007 0.010 0.000
C11 2.739 1.308 -0.548 2.739 1.308 -0.548 -0.036 -0.025 0.013 0.000
C12 1.992 0.204 -0.147 1.992 0.204 -0.147 0.028 0.021 0.016 0.000
H13 -1.560 -2.716 1.951 -1.560 -2.716 1.951 -0.012 0.010 -0.013 0.000
H14 -2.460 -2.997 0.443 -2.460 -2.997 0.443 -0.007 -0.001 0.000 0.000
H15 -3.205 -2.069 1.750 -3.205 -2.069 1.750 0.002 -0.002 0.002 0.000
H16 -0.399 -0.288 2.647 -0.468 -0.237 2.580 -1.695 1.245 -1.615 0.144
H17 -2.062 0.548 2.473 -2.062 0.548 2.473 0.048 -0.044 0.063 0.000
H18 -0.700 1.182 1.536 -0.700 1.182 1.536 0.067 -0.029 0.059 0.000
H19 -0.335 -1.881 -1.095 -0.335 -1.881 -1.095 -0.001 0.006 0.002 0.000
H20 0.510 -1.853 0.454 0.510 -1.853 0.454 -0.006 0.003 0.001 0.000
H21 -0.744 0.634 -2.086 -0.744 0.634 -2.086 -0.016 -0.003 -0.009 0.000
H22 0.582 2.595 -2.824 0.582 2.595 -2.824 0.006 0.000 0.000 0.000
H23 3.709 1.508 -0.118 3.709 1.508 -0.118 0.008 0.000 -0.004 0.000
H24 2.396 -0.461 0.605 2.396 -0.461 0.605 0.000 0.002 -0.003 0.000

Sum of the work: 0.144 eV. Energy above the relaxed shape: 0.160 eV